**Calculated electron affinities of radicals (isolated molecules, 298.15 K, ±0.5 kcal/mol)**

radical: anion, electron affinity (kcal/mol)
- CC([CH]C#N)CCN: CC([CH-]C#N)CCN, 34.5
- CC(CC#N)CC[NH]: CC(CC#N)CC[NH-], 30.1